## Computed effects of one substituent (isolated molecules, 298.15 K, from a machine-learned potential, ±0.5 kcal/mol)

### Bond dissociation enthalpy

{"substituent": "ethyl", "molecule": "ethylcyclohexane (CCC1CCCCC1)", "product": "CCC1CC[CH]CC1 + [H]", "bond_dissociation_enthalpy_kcal_per_mol": 99.0}
{"substituent": "cyano", "molecule": "cyanocyclohexane (N#CC1CCCCC1)", "product": "N#CC1CC[CH]CC1 + [H]", "bond_dissociation_enthalpy_kcal_per_mol": 99.2}
{"substituent": "acetoxy", "molecule": "acetoxycyclohexane (CC(=O)OC1CCCCC1)", "product": "CC(=O)OC1CC[CH]CC1 + [H]", "bond_dissociation_enthalpy_kcal_per_mol": 99.3}
{"substituent": "aminomethyl", "molecule": "aminomethylcyclohexane (NCC1CCCCC1)", "product": "NCC1CC[CH]CC1 + [H]", "bond_dissociation_enthalpy_kcal_per_mol": 99.1}
{"substituent": "vinyl", "molecule": "vinylcyclohexane (C=CC1CCCCC1)", "product": "C=CC1CC[CH]CC1 + [H]", "bond_dissociation_enthalpy_kcal_per_mol": 99.1}
{"substituent": "carbamoyl", "molecule": "carbamoylcyclohexane (NC(=O)C1CCCCC1)", "product": "NC(=O)C1CC[CH]CC1 + [H]", "bond_dissociation_enthalpy_kcal_per_mol": 99.2}
{"substituent": "nitro", "molecule": "nitrocyclohexane (O=[N+]([O-])C1CCCCC1)", "product": "O=[N+]([O-])C1CC[CH]CC1 + [H]", "bond_dissociation_enthalpy_kcal_per_mol": 99.5}
{"substituent": "formyl", "molecule": "formylcyclohexane (O=CC1CCCCC1)", "product": "O=CC1CC[CH]CC1 + [H]", "bond_dissociation_enthalpy_kcal_per_mol": 99.2}
{"substituent": "H", "molecule": "cyclohexane (C1CCCCC1)", "product": "[CH]1CCCCC1 + [H]", "bond_dissociation_enthalpy_kcal_per_mol": 99.0}
{"substituent": "cyclopropyl", "molecule": "cyclopropylcyclohexane (C1CCC(C2CC2)CC1)", "product": "[CH]1CCC(C2CC2)CC1 + [H]", "bond_dissociation_enthalpy_kcal_per_mol": 99.1}
{"substituent": "fluoro", "molecule": "fluorocyclohexane (FC1CCCCC1)", "product": "FC1CC[CH]CC1 + [H]", "bond_dissociation_enthalpy_kcal_per_mol": 99.3}
{"substituent": "methylsulfonyl", "molecule": "methylsulfonylcyclohexane (CS(=O)(=O)C1CCCCC1)", "product": "CS(=O)(=O)C1CC[CH]CC1 + [H]", "bond_dissociation_enthalpy_kcal_per_mol": 99.4}
{"substituent": "ethynyl", "molecule": "ethynylcyclohexane (C#CC1CCCCC1)", "product": "C#CC1CC[CH]CC1 + [H]", "bond_dissociation_enthalpy_kcal_per_mol": 99.2}
{"substituent": "amino", "molecule": "aminocyclohexane (NC1CCCCC1)", "product": "NC1CC[CH]CC1 + [H]", "bond_dissociation_enthalpy_kcal_per_mol": 99.1}
{"substituent": "dimethylamino", "molecule": "dimethylaminocyclohexane (CN(C)C1CCCCC1)", "product": "CN(C)C1CC[CH]CC1 + [H]", "bond_dissociation_enthalpy_kcal_per_mol": 99.1}
{"substituent": "benzyl", "molecule": "benzylcyclohexane (c1ccc(CC2CCCCC2)cc1)", "product": "[CH]1CCC(Cc2ccccc2)CC1 + [H]", "bond_dissociation_enthalpy_kcal_per_mol": 99.0}
{"substituent": "methoxy", "molecule": "methoxycyclohexane (COC1CCCCC1)", "product": "COC1CC[CH]CC1 + [H]", "bond_dissociation_enthalpy_kcal_per_mol": 99.2}
{"substituent": "trifluoromethyl", "molecule": "trifluoromethylcyclohexane (FC(F)(F)C1CCCCC1)", "product": "FC(F)(F)C1CC[CH]CC1 + [H]", "bond_dissociation_enthalpy_kcal_per_mol": 99.3}
{"substituent": "methoxycarbonyl", "molecule": "methoxycarbonylcyclohexane (COC(=O)C1CCCCC1)", "product": "COC(=O)C1CC[CH]CC1 + [H]", "bond_dissociation_enthalpy_kcal_per_mol": 99.2}
{"substituent": "phenyl", "molecule": "phenylcyclohexane (c1ccc(C2CCCCC2)cc1)", "product": "[CH]1CCC(c2ccccc2)CC1 + [H]", "bond_dissociation_enthalpy_kcal_per_mol": 99.0}
{"substituent": "methyl", "molecule": "methylcyclohexane (CC1CCCCC1)", "product": "CC1CC[CH]CC1 + [H]", "bond_dissociation_enthalpy_kcal_per_mol": 99.0}
{"substituent": "acetyl", "molecule": "acetylcyclohexane (CC(=O)C1CCCCC1)", "product": "CC(=O)C1CC[CH]CC1 + [H]", "bond_dissociation_enthalpy_kcal_per_mol": 99.0}
{"substituent": "hydroxymethyl", "molecule": "hydroxymethylcyclohexane (OCC1CCCCC1)", "product": "OCC1CC[CH]CC1 + [H]", "bond_dissociation_enthalpy_kcal_per_mol": 99.0}
{"substituent": "hydroxy", "molecule": "cyclohexanol (OC1CCCCC1)", "product": "OC1CC[CH]CC1 + [H]", "bond_dissociation_enthalpy_kcal_per_mol": 99.2}
{"substituent": "tert-butyl", "molecule": "tert-butylcyclohexane (CC(C)(C)C1CCCCC1)", "product": "CC(C)(C)C1CC[CH]CC1 + [H]", "bond_dissociation_enthalpy_kcal_per_mol": 99.0}
{"substituent": "acetamido", "molecule": "acetamidocyclohexane (CC(=O)NC1CCCCC1)", "product": "CC(=O)NC1CC[CH]CC1 + [H]", "bond_dissociation_enthalpy_kcal_per_mol": 99.2}
{"substituent": "carboxy", "molecule": "carboxycyclohexane (O=C(O)C1CCCCC1)", "product": "O=C(O)C1CC[CH]CC1 + [H]", "bond_dissociation_enthalpy_kcal_per_mol": 99.2}
{"substituent": "mercapto", "molecule": "mercaptocyclohexane (SC1CCCCC1)", "product": "SC1CC[CH]CC1 + [H]", "bond_dissociation_enthalpy_kcal_per_mol": 99.2}
{"substituent": "chloro", "molecule": "chlorocyclohexane (ClC1CCCCC1)", "product": "ClC1CC[CH]CC1 + [H]", "bond_dissociation_enthalpy_kcal_per_mol": 99.3}
{"substituent": "bromo", "molecule": "bromocyclohexane (BrC1CCCCC1)", "product": "BrC1CC[CH]CC1 + [H]", "bond_dissociation_enthalpy_kcal_per_mol": 99.3}
{"substituent": "methylthio", "molecule": "methylthiocyclohexane (CSC1CCCCC1)", "product": "CSC1CC[CH]CC1 + [H]", "bond_dissociation_enthalpy_kcal_per_mol": 99.2}
{"substituent": "isopropyl", "molecule": "isopropylcyclohexane (CC(C)C1CCCCC1)", "product": "CC(C)C1CC[CH]CC1 + [H]", "bond_dissociation_enthalpy_kcal_per_mol": 99.0}

{"substituent": "methoxy", "molecule": "COC(C)CC(C)=O", "product": "CO[C](C)CC(C)=O + [H]", "bond_dissociation_enthalpy_kcal_per_mol": 94.3}
{"substituent": "acetamido", "molecule": "CC(=O)CC(C)NC(C)=O", "product": "C[C](CC(C)=O)NC(C)=O + [H]", "bond_dissociation_enthalpy_kcal_per_mol": 94.3}
{"substituent": "carbamoyl", "molecule": "CC(=O)CC(C)C(N)=O", "product": "C[C](CC(C)=O)C(N)=O + [H]", "bond_dissociation_enthalpy_kcal_per_mol": 92.3}
{"substituent": "dimethylamino", "molecule": "CC(=O)CC(C)N(C)C", "product": "C[C](CC(C)=O)N(C)C + [H]", "bond_dissociation_enthalpy_kcal_per_mol": 91.0}
{"substituent": "ethyl", "molecule": "CCC(C)CC(C)=O", "product": "CC[C](C)CC(C)=O + [H]", "bond_dissociation_enthalpy_kcal_per_mol": 96.9}
{"substituent": "acetyl", "molecule": "CC(=O)CC(C)C(C)=O", "product": "C[C](CC(C)=O)C(C)=O + [H]", "bond_dissociation_enthalpy_kcal_per_mol": 90.3}
{"substituent": "bromo", "molecule": "CC(=O)CC(C)Br", "product": "C[C](Br)CC(C)=O + [H]", "bond_dissociation_enthalpy_kcal_per_mol": 97.3}
{"substituent": "formyl", "molecule": "CC(=O)CC(C)C=O", "product": "C[C](C=O)CC(C)=O + [H]", "bond_dissociation_enthalpy_kcal_per_mol": 86.7}
{"substituent": "cyano", "molecule": "CC(=O)CC(C)C#N", "product": "C[C](C#N)CC(C)=O + [H]", "bond_dissociation_enthalpy_kcal_per_mol": 90.5}
{"substituent": "benzyl", "molecule": "CC(=O)CC(C)Cc1ccccc1", "product": "C[C](CC(C)=O)Cc1ccccc1 + [H]", "bond_dissociation_enthalpy_kcal_per_mol": 96.0}
{"substituent": "cyclopropyl", "molecule": "CC(=O)CC(C)C1CC1", "product": "C[C](CC(C)=O)C1CC1 + [H]", "bond_dissociation_enthalpy_kcal_per_mol": 95.4}
{"substituent": "trifluoromethyl", "molecule": "CC(=O)CC(C)C(F)(F)F", "product": "C[C](CC(C)=O)C(F)(F)F + [H]", "bond_dissociation_enthalpy_kcal_per_mol": 99.9}
{"substituent": "aminomethyl", "molecule": "CC(=O)CC(C)CN", "product": "C[C](CN)CC(C)=O + [H]", "bond_dissociation_enthalpy_kcal_per_mol": 98.0}
{"substituent": "phenyl", "molecule": "CC(=O)CC(C)c1ccccc1", "product": "C[C](CC(C)=O)c1ccccc1 + [H]", "bond_dissociation_enthalpy_kcal_per_mol": 87.0}
{"substituent": "H", "molecule": "CCCC(C)=O", "product": "C[CH]CC(C)=O + [H]", "bond_dissociation_enthalpy_kcal_per_mol": 98.9}
{"substituent": "mercapto", "molecule": "CC(=O)CC(C)S", "product": "C[C](S)CC(C)=O + [H]", "bond_dissociation_enthalpy_kcal_per_mol": 93.5}
{"substituent": "methylthio", "molecule": "CSC(C)CC(C)=O", "product": "CS[C](C)CC(C)=O + [H]", "bond_dissociation_enthalpy_kcal_per_mol": 91.5}
{"substituent": "phosphono", "molecule": "CC(=O)CC(C)P(=O)(O)O", "product": "C[C](CC(C)=O)P(=O)(O)O + [H]", "bond_dissociation_enthalpy_kcal_per_mol": 95.5}
{"substituent": "chloro", "molecule": "CC(=O)CC(C)Cl", "product": "C[C](Cl)CC(C)=O + [H]", "bond_dissociation_enthalpy_kcal_per_mol": 96.3}
{"substituent": "amino", "molecule": "CC(=O)CC(C)N", "product": "C[C](N)CC(C)=O + [H]", "bond_dissociation_enthalpy_kcal_per_mol": 91.3}
{"substituent": "ethynyl", "molecule": "C#CC(C)CC(C)=O", "product": "C#C[C](C)CC(C)=O + [H]", "bond_dissociation_enthalpy_kcal_per_mol": 86.7}
{"substituent": "tert-butyl", "molecule": "CC(=O)CC(C)C(C)(C)C", "product": "C[C](CC(C)=O)C(C)(C)C + [H]", "bond_dissociation_enthalpy_kcal_per_mol": 96.5}
{"substituent": "phosphonooxy", "molecule": "CC(=O)CC(C)OP(=O)(O)O", "product": "C[C](CC(C)=O)OP(=O)(O)O + [H]", "bond_dissociation_enthalpy_kcal_per_mol": 97.5}
{"substituent": "nitro", "molecule": "CC(=O)CC(C)[N+](=O)[O-]", "product": "C[C](CC(C)=O)[N+](=O)[O-] + [H]", "bond_dissociation_enthalpy_kcal_per_mol": 94.1}
{"substituent": "isopropyl", "molecule": "CC(=O)CC(C)C(C)C", "product": "C[C](CC(C)=O)C(C)C + [H]", "bond_dissociation_enthalpy_kcal_per_mol": 97.0}
{"substituent": "methyl", "molecule": "CC(=O)CC(C)C", "product": "C[C](C)CC(C)=O + [H]", "bond_dissociation_enthalpy_kcal_per_mol": 96.7}
{"substituent": "vinyl", "molecule": "C=CC(C)CC(C)=O", "product": "C=C[C](C)CC(C)=O + [H]", "bond_dissociation_enthalpy_kcal_per_mol": 82.7}
{"substituent": "methoxycarbonyl", "molecule": "COC(=O)C(C)CC(C)=O", "product": "COC(=O)[C](C)CC(C)=O + [H]", "bond_dissociation_enthalpy_kcal_per_mol": 91.9}
{"substituent": "dimethoxyphosphoryloxy", "molecule": "COP(=O)(OC)OC(C)CC(C)=O", "product": "COP(=O)(OC)O[C](C)CC(C)=O + [H]", "bond_dissociation_enthalpy_kcal_per_mol": 98.5}
{"substituent": "fluoro", "molecule": "CC(=O)CC(C)F", "product": "C[C](F)CC(C)=O + [H]", "bond_dissociation_enthalpy_kcal_per_mol": 98.1}
{"substituent": "acetoxy", "molecule": "CC(=O)CC(C)OC(C)=O", "product": "C[C](CC(C)=O)OC(C)=O + [H]", "bond_dissociation_enthalpy_kcal_per_mol": 98.8}
{"substituent": "hydroxymethyl", "molecule": "CC(=O)CC(C)CO", "product": "C[C](CO)CC(C)=O + [H]", "bond_dissociation_enthalpy_kcal_per_mol": 96.7}
{"substituent": "hydroxy", "molecule": "CC(=O)CC(C)O", "product": "C[C](O)CC(C)=O + [H]", "bond_dissociation_enthalpy_kcal_per_mol": 93.5}
{"substituent": "carboxy", "molecule": "CC(=O)CC(C)C(=O)O", "product": "C[C](CC(C)=O)C(=O)O + [H]", "bond_dissociation_enthalpy_kcal_per_mol": 91.5}
{"substituent": "methylsulfonyl", "molecule": "CC(=O)CC(C)S(C)(=O)=O", "product": "C[C](CC(C)=O)S(C)(=O)=O + [H]", "bond_dissociation_enthalpy_kcal_per_mol": 96.3}

### Proton affinity

{"substituent": "methoxycarbonyl", "molecule": "COC(=O)c1cccc(NCBr)c1", "product": "COC(=O)c1cccc([NH2+]CBr)c1", "proton_affinity_kcal_per_mol": 206.5}
{"substituent": "mercapto", "molecule": "Sc1cccc(NCBr)c1", "product": "Sc1cccc([NH2+]CBr)c1", "proton_affinity_kcal_per_mol": 206.6}
{"substituent": "formyl", "molecule": "O=Cc1cccc(NCBr)c1", "product": "O=Cc1cccc([NH2+]CBr)c1", "proton_affinity_kcal_per_mol": 203.3}
{"substituent": "vinyl", "molecule": "C=Cc1cccc(NCBr)c1", "product": "C=Cc1cccc([NH2+]CBr)c1", "proton_affinity_kcal_per_mol": 208.2}
{"substituent": "trifluoromethyl", "molecule": "FC(F)(F)c1cccc(NCBr)c1", "product": "FC(F)(F)c1cccc([NH2+]CBr)c1", "proton_affinity_kcal_per_mol": 201.0}
{"substituent": "ethynyl", "molecule": "C#Cc1cccc(NCBr)c1", "product": "C#Cc1cccc([NH2+]CBr)c1", "proton_affinity_kcal_per_mol": 206.1}
{"substituent": "acetyl", "molecule": "CC(=O)c1cccc(NCBr)c1", "product": "CC(=O)c1cccc([NH2+]CBr)c1", "proton_affinity_kcal_per_mol": 205.9}
{"substituent": "tert-butyl", "molecule": "CC(C)(C)c1cccc(NCBr)c1", "product": "CC(C)(C)c1cccc([NH2+]CBr)c1", "proton_affinity_kcal_per_mol": 210.2}
{"substituent": "cyano", "molecule": "N#Cc1cccc(NCBr)c1", "product": "N#Cc1cccc([NH2+]CBr)c1", "proton_affinity_kcal_per_mol": 198.2}
{"substituent": "methyl", "molecule": "Cc1cccc(NCBr)c1", "product": "Cc1cccc([NH2+]CBr)c1", "proton_affinity_kcal_per_mol": 209.2}
{"substituent": "isopropyl", "molecule": "CC(C)c1cccc(NCBr)c1", "product": "CC(C)c1cccc([NH2+]CBr)c1", "proton_affinity_kcal_per_mol": 209.8}
{"substituent": "H", "molecule": "BrCNc1ccccc1", "product": "BrC[NH2+]c1ccccc1", "proton_affinity_kcal_per_mol": 207.5}
{"substituent": "benzyl", "molecule": "BrCNc1cccc(Cc2ccccc2)c1", "product": "BrC[NH2+]c1cccc(Cc2ccccc2)c1", "proton_affinity_kcal_per_mol": 211.2}
{"substituent": "ethyl", "molecule": "CCc1cccc(NCBr)c1", "product": "CCc1cccc([NH2+]CBr)c1", "proton_affinity_kcal_per_mol": 209.5}
{"substituent": "methoxy", "molecule": "COc1cccc(NCBr)c1", "product": "COc1cccc([NH2+]CBr)c1", "proton_affinity_kcal_per_mol": 209.9}
{"substituent": "bromo", "molecule": "BrCNc1cccc(Br)c1", "product": "BrC[NH2+]c1cccc(Br)c1", "proton_affinity_kcal_per_mol": 203.8}
{"substituent": "chloro", "molecule": "Clc1cccc(NCBr)c1", "product": "Clc1cccc([NH2+]CBr)c1", "proton_affinity_kcal_per_mol": 203.7}
{"substituent": "phenyl", "molecule": "BrCNc1cccc(-c2ccccc2)c1", "product": "BrC[NH2+]c1cccc(-c2ccccc2)c1", "proton_affinity_kcal_per_mol": 209.1}
{"substituent": "hydroxy", "molecule": "Oc1cccc(NCBr)c1", "product": "Oc1cccc([NH2+]CBr)c1", "proton_affinity_kcal_per_mol": 208.2}
{"substituent": "methylthio", "molecule": "CSc1cccc(NCBr)c1", "product": "CSc1cccc([NH2+]CBr)c1", "proton_affinity_kcal_per_mol": 209.2}
{"substituent": "aminomethyl", "molecule": "NCc1cccc(NCBr)c1", "product": "NCc1cccc([NH2+]CBr)c1", "proton_affinity_kcal_per_mol": 211.7}
{"substituent": "amino", "molecule": "Nc1cccc(NCBr)c1", "product": "Nc1cccc([NH2+]CBr)c1", "proton_affinity_kcal_per_mol": 210.9}
{"substituent": "acetoxy", "molecule": "CC(=O)Oc1cccc(NCBr)c1", "product": "CC(=O)Oc1cccc([NH2+]CBr)c1", "proton_affinity_kcal_per_mol": 208.5}
{"substituent": "acetamido", "molecule": "CC(=O)Nc1cccc(NCBr)c1", "product": "CC(=O)Nc1cccc([NH2+]CBr)c1", "proton_affinity_kcal_per_mol": 211.6}
{"substituent": "hydroxymethyl", "molecule": "OCc1cccc(NCBr)c1", "product": "OCc1cccc([NH2+]CBr)c1", "proton_affinity_kcal_per_mol": 210.7}
{"substituent": "nitro", "molecule": "O=[N+]([O-])c1cccc(NCBr)c1", "product": "O=[N+]([O-])c1cccc([NH2+]CBr)c1", "proton_affinity_kcal_per_mol": 197.9}
{"substituent": "carbamoyl", "molecule": "NC(=O)c1cccc(NCBr)c1", "product": "NC(=O)c1cccc([NH2+]CBr)c1", "proton_affinity_kcal_per_mol": 206.2}
{"substituent": "dimethylamino", "molecule": "CN(C)c1cccc(NCBr)c1", "product": "CN(C)c1cccc([NH2+]CBr)c1", "proton_affinity_kcal_per_mol": 213.8}
{"substituent": "cyclopropyl", "molecule": "BrCNc1cccc(C2CC2)c1", "product": "BrC[NH2+]c1cccc(C2CC2)c1", "proton_affinity_kcal_per_mol": 210.5}
{"substituent": "carboxy", "molecule": "O=C(O)c1cccc(NCBr)c1", "product": "O=C(O)c1cccc([NH2+]CBr)c1", "proton_affinity_kcal_per_mol": 204.6}
{"substituent": "fluoro", "molecule": "Fc1cccc(NCBr)c1", "product": "Fc1cccc([NH2+]CBr)c1", "proton_affinity_kcal_per_mol": 203.3}
{"substituent": "methylsulfonyl", "molecule": "CS(=O)(=O)c1cccc(NCBr)c1", "product": "CS(=O)(=O)c1cccc([NH2+]CBr)c1", "proton_affinity_kcal_per_mol": 200.9}